Conformers (computed, isolated molecules, atoms numbered as in the SMILES, hydrogens last, machine-learned potential, ±0.004 eV)

**CS(=O)(=O)[C@@H]1CN(Cl)CCO1**

conformer: shape | energy above the lowest (eV)
1: C1-S2-C5-C6 175°; S2 on C5 equatorial; Cl8 on N7 equatorial | 0.000
2: C1-S2-C5-C6 74°; S2 on C5 equatorial; Cl8 on N7 equatorial | 0.023
3: C1-S2-C5-C6 -167°; S2 on C5 axial; Cl8 on N7 equatorial | 0.032
4: C1-S2-C5-C6 173°; S2 on C5 equatorial; Cl8 on N7 axial | 0.033
5: C1-S2-C5-C6 73°; S2 on C5 equatorial; Cl8 on N7 axial | 0.082

**CS(=O)(=O)[C@@H]1CN(O)CCO1**

1: C1-S2-C5-C6 174°; C6-N7-O8-H18 119°; S2 on C5 equatorial; O8 on N7 equatorial | 0.000
2: C1-S2-C5-C6 173°; C6-N7-O8-H18 -118°; S2 on C5 equatorial; O8 on N7 axial | 0.005
3: C1-S2-C5-C6 75°; C6-N7-O8-H18 119°; S2 on C5 equatorial; O8 on N7 equatorial | 0.014
4: C1-S2-C5-C6 121°; C6-N7-O8-H18 120°; S2 on C5 equatorial; O8 on N7 equatorial | 0.106

**CS(=O)(=O)[C@@H]1CN(S(C)(=O)=O)CCO1**

1: C1-S2-C5-C6 175°; C6-N7-S8-C9 -68°; S2 on C5 equatorial; S8 on N7 equatorial | 0.000
2: C1-S2-C5-C6 177°; C6-N7-S8-C9 -83°; S2 on C5 equatorial; S8 on N7 axial | 0.022
3: C1-S2-C5-C6 174°; C6-N7-S8-C9 84°; S2 on C5 equatorial; S8 on N7 equatorial | 0.070
4: C1-S2-C5-C6 74°; C6-N7-S8-C9 82°; S2 on C5 equatorial; S8 on N7 equatorial | 0.071

**CS(=O)(=O)[C@@H]1CNCCO1**

1: C1-S2-C5-C6 174°; S2 on C5 equatorial | 0.000
2: C1-S2-C5-C6 75°; S2 on C5 equatorial | 0.029
3: C1-S2-C5-C6 173°; S2 on C5 equatorial | 0.031
4: C1-S2-C5-C6 180° | 0.113
5: C1-S2-C5-C6 177° | 0.138

**CS(=O)(=O)N1CCO[C@@H](C(=O)O)C1**

1: C1-S2-N5-C6 -138°; O8-C9-C10-O11 168°; C9-C10-O12-H22 3°; S2 on N5 axial; C10 on C9 equatorial; hydrogen bond O12-H···O8 1.92 Å | 0.000
2: C1-S2-N5-C6 70°; O8-C9-C10-O11 0°; C9-C10-O12-H22 -180°; S2 on N5 equatorial; C10 on C9 axial | 0.007
3: C1-S2-N5-C6 -140°; O8-C9-C10-O11 161°; C9-C10-O12-H22 -177°; S2 on N5 equatorial; C10 on C9 axial | 0.020
4: C1-S2-N5-C6 -72°; O8-C9-C10-O11 128°; C9-C10-O12-H22 -180°; S2 on N5 equatorial; C10 on C9 equatorial | 0.027
5: C1-S2-N5-C6 -70°; O8-C9-C10-O11 12°; C9-C10-O12-H22 -178°; S2 on N5 equatorial; C10 on C9 equatorial | 0.040

**CS(=O)(=O)N1CCO[C@@H](C(F)(F)F)C1**

1: C1-S2-N5-C6 -70°; O8-C9-C10-F11 -178°; S2 on N5 equatorial; C10 on C9 equatorial | 0.000
2: C1-S2-N5-C6 -99°; O8-C9-C10-F11 -180°; S2 on N5 axial; C10 on C9 equatorial | 0.055
3: C1-S2-N5-C6 143°; O8-C9-C10-F11 -60°; S2 on N5 equatorial; C10 on C9 equatorial | 0.067
4: C1-S2-N5-C6 86°; O8-C9-C10-F11 -60°; S2 on N5 equatorial; C10 on C9 equatorial | 0.076
5: C1-S2-N5-C6 80°; O8-C9-C10-F11 -179°; S2 on N5 axial; C10 on C9 equatorial | 0.107